## Enthalpies of isomers, computed (gas phase, 298.15 K)

### C6H6N4O3 (±2 kJ/mol)

isomer,enthalpy above the lowest of these (kJ/mol)
CC(=O)Nc1cnc([N+](=O)[O-])cn1,23.5
CC(=O)Nc1ccnc([N+](=O)[O-])n1,1.3
CC(=O)Nc1ncc([N+](=O)[O-])cn1,1.1
CC(=O)Nc1nccc([N+](=O)[O-])n1,0.0

### C6H8O2S (±0.8 kJ/mol)

isomer,enthalpy above the lowest of these (kJ/mol)
C#C/C=C/CS(C)(=O)=O,6.3
C#C/C=C\CS(C)(=O)=O,0.0

### CH4BClS (±0.9 kJ/mol)

isomer,enthalpy above the lowest of these (kJ/mol)
SBCCl,19.5
SCBCl,0.0

### C9H10F3NOSi (±3 kJ/mol)

isomer,enthalpy above the lowest of these (kJ/mol)
O=N[C@H]([SiH3])Cc1ccc(C(F)(F)F)cc1,313.0
O=N[C@H](C[SiH3])c1ccc(C(F)(F)F)cc1,309.0
O/N=C(\[SiH3])Cc1ccc(C(F)(F)F)cc1,244.6
O/N=C(\C[SiH3])c1ccc(C(F)(F)F)cc1,224.7
NC(=O)[SiH2]Cc1ccc(C(F)(F)F)cc1,22.9
NC(=O)C[SiH2]c1ccc(C(F)(F)F)cc1,0.0

### C6H6BNO4 (±0.9 kJ/mol)

isomer,enthalpy above the lowest of these (kJ/mol)
C#C[C@H]1C(=O)NC(=O)[C@H]1B(O)O,6.4
C#C[C@H]1C(=O)NC(=O)[C@@H]1B(O)O,0.0

### C9H15NO2 (±0.9 kJ/mol)

isomer,enthalpy above the lowest of these (kJ/mol)
CC#CC/C(=N/CCOC)OC,20.8
CC#CC/C(=N\CCOC)OC,0.0

### C4H7BO4 (±0.8 kJ/mol)

isomer,enthalpy above the lowest of these (kJ/mol)
O=CCO/C=C\B(O)O,4.0
O=CCO/C=C/B(O)O,0.0

### C16H14O (±3 kJ/mol)

isomer,enthalpy above the lowest of these (kJ/mol)
CC#Cc1cccc(-c2ccc(OC)cc2)c1,178.5
CC#Cc1ccc(-c2ccc(OC)cc2)cc1,178.1
Cc1ccc2cc(Cc3ccccc3)oc2c1,8.7
Cc1cc2ccc(Cc3ccccc3)cc2o1,7.4
CCc1ccc2cc(-c3ccccc3)oc2c1,1.4
CCc1cc2ccc(-c3ccccc3)cc2o1,0.0